**Conformers (calculated, gas phase, atoms numbered as in the SMILES, hydrogens last, machine-learned potential, ±0.004 eV)**

CS(=O)(=O)N1CC[C@H](Cl)C1:

{"conformer": "1", "shape": "C1-S2-N5-C6 73°", "delta_e_ev": 0.000}
{"conformer": "2", "shape": "C1-S2-N5-C6 -101°", "delta_e_ev": 0.092}
{"conformer": "3", "shape": "C1-S2-N5-C6 -71°", "delta_e_ev": 0.093}
{"conformer": "4", "shape": "C1-S2-N5-C6 115°", "delta_e_ev": 0.101}

C=C/C=C/C(=O)CCl:

{"conformer": "1", "shape": "C1-C2-C3-C4 -179°; C3-C4-C5-O6 2°; C4-C5-C7-Cl8 51°", "delta_e_ev": 0.000}
{"conformer": "2", "shape": "C1-C2-C3-C4 -180°; C3-C4-C5-O6 177°; C4-C5-C7-Cl8 -70°", "delta_e_ev": 0.017}
{"conformer": "3", "shape": "C1-C2-C3-C4 -180°; C3-C4-C5-O6 -180°; C4-C5-C7-Cl8 -179°", "delta_e_ev": 0.061}
{"conformer": "4", "shape": "C1-C2-C3-C4 -28°; C3-C4-C5-O6 1°; C4-C5-C7-Cl8 52°", "delta_e_ev": 0.130}
{"conformer": "5", "shape": "C1-C2-C3-C4 30°; C3-C4-C5-O6 175°; C4-C5-C7-Cl8 -69°", "delta_e_ev": 0.151}

C=C/C=C\C(=O)CCl:

{"conformer": "1", "shape": "C1-C2-C3-C4 179°; C3-C4-C5-O6 -3°; C4-C5-C7-Cl8 -54°", "delta_e_ev": 0.000}
{"conformer": "2", "shape": "C1-C2-C3-C4 -176°; C3-C4-C5-O6 172°; C4-C5-C7-Cl8 -70°", "delta_e_ev": 0.121}
{"conformer": "3", "shape": "C1-C2-C3-C4 -180°; C3-C4-C5-O6 180°; C4-C5-C7-Cl8 -180°", "delta_e_ev": 0.153}
{"conformer": "4", "shape": "C1-C2-C3-C4 51°; C3-C4-C5-O6 -144°; C4-C5-C7-Cl8 37°", "delta_e_ev": 0.240}
{"conformer": "5", "shape": "C1-C2-C3-C4 -49°; C3-C4-C5-O6 -34°; C4-C5-C7-Cl8 -52°", "delta_e_ev": 0.284}

CP(C)CC(=O)C=[N+]=[N-]:

{"conformer": "1", "shape": "C1-P2-C4-C5 -61°; P2-C4-C5-O6 76°; C4-C5-C7-N8 178°", "delta_e_ev": 0.000}
{"conformer": "2", "shape": "C1-P2-C4-C5 -169°; P2-C4-C5-O6 104°; C4-C5-C7-N8 178°", "delta_e_ev": 0.010}
{"conformer": "3", "shape": "C1-P2-C4-C5 171°; P2-C4-C5-O6 -99°; C4-C5-C7-N8 2°", "delta_e_ev": 0.044}
{"conformer": "4", "shape": "C1-P2-C4-C5 75°; P2-C4-C5-O6 -13°; C4-C5-C7-N8 0°", "delta_e_ev": 0.123}

CS(=O)(=O)C/C=C/C(=O)CC=O:

{"conformer": "1", "shape": "C1-S2-C5-C6 62°; S2-C5-C6-C7 -120°; C6-C7-C8-O9 175°; C7-C8-C10-C11 -71°; C8-C10-C11-O12 5°", "delta_e_ev": 0.000}
{"conformer": "2", "shape": "C1-S2-C5-C6 -59°; S2-C5-C6-C7 -97°; C6-C7-C8-O9 180°; C7-C8-C10-C11 -74°; C8-C10-C11-O12 107°", "delta_e_ev": 0.031}
{"conformer": "3", "shape": "C1-S2-C5-C6 68°; S2-C5-C6-C7 -115°; C6-C7-C8-O9 176°; C7-C8-C10-C11 80°; C8-C10-C11-O12 -107°", "delta_e_ev": 0.048}
{"conformer": "4", "shape": "C1-S2-C5-C6 68°; S2-C5-C6-C7 -118°; C6-C7-C8-O9 -178°; C7-C8-C10-C11 -180°; C8-C10-C11-O12 127°", "delta_e_ev": 0.069}
{"conformer": "5", "shape": "C1-S2-C5-C6 70°; S2-C5-C6-C7 -118°; C6-C7-C8-O9 -179°; C7-C8-C10-C11 180°; C8-C10-C11-O12 -127°", "delta_e_ev": 0.069}

CS(=O)(=O)C/C=C\C(=O)CC=O:

{"conformer": "1", "shape": "C1-S2-C5-C6 -69°; S2-C5-C6-C7 102°; C6-C7-C8-O9 4°; C7-C8-C10-C11 75°; C8-C10-C11-O12 0°", "delta_e_ev": 0.000}
{"conformer": "2", "shape": "C1-S2-C5-C6 -70°; S2-C5-C6-C7 107°; C6-C7-C8-O9 -16°; C7-C8-C10-C11 179°; C8-C10-C11-O12 -123°", "delta_e_ev": 0.034}
{"conformer": "3", "shape": "C1-S2-C5-C6 -175°; S2-C5-C6-C7 83°; C6-C7-C8-O9 46°; C7-C8-C10-C11 -64°; C8-C10-C11-O12 4°", "delta_e_ev": 0.060}
{"conformer": "4", "shape": "C1-S2-C5-C6 175°; S2-C5-C6-C7 -82°; C6-C7-C8-O9 -43°; C7-C8-C10-C11 -173°; C8-C10-C11-O12 -124°", "delta_e_ev": 0.061}
{"conformer": "5", "shape": "C1-S2-C5-C6 173°; S2-C5-C6-C7 -83°; C6-C7-C8-O9 -37°; C7-C8-C10-C11 -52°; C8-C10-C11-O12 99°", "delta_e_ev": 0.069}